Calculated bond dissociation enthalpy by substituent (isolated molecules, 298.15 K, ±2 kJ/mol)

{"substituent": "2-furyl", "molecule": "CCC(CC=O)c1ccco1", "product": "[CH2]C + O=CC[CH]c1ccco1", "bond_dissociation_enthalpy_kj_per_mol": 308}
{"substituent": "silyl", "molecule": "CCC([SiH3])CC=O", "product": "[CH2]C + O=CC[CH][SiH3]", "bond_dissociation_enthalpy_kj_per_mol": 347}
{"substituent": "carbamoyl", "molecule": "CCC(CC=O)C(N)=O", "product": "[CH2]C + NC(=O)[CH]CC=O", "bond_dissociation_enthalpy_kj_per_mol": 354}
{"substituent": "isopropyl", "molecule": "CCC(CC=O)C(C)C", "product": "[CH2]C + CC(C)[CH]CC=O", "bond_dissociation_enthalpy_kj_per_mol": 359}
{"substituent": "H", "molecule": "CCCCC=O", "product": "[CH2]C + [CH2]CC=O", "bond_dissociation_enthalpy_kj_per_mol": 370}
{"substituent": "bromo", "molecule": "CCC(Br)CC=O", "product": "[CH2]C + O=CC[CH]Br", "bond_dissociation_enthalpy_kj_per_mol": 374}
{"substituent": "trifluoromethyl", "molecule": "CCC(CC=O)C(F)(F)F", "product": "[CH2]C + O=CC[CH]C(F)(F)F", "bond_dissociation_enthalpy_kj_per_mol": 375}

{"substituent": "dimethylamino", "molecule": "CC(Cc1ccccc1)CN(C)C", "product": "C[CH]Cc1ccccc1 + [CH2]N(C)C", "bond_dissociation_enthalpy_kj_per_mol": 339}
{"substituent": "amino", "molecule": "CC(CN)Cc1ccccc1", "product": "C[CH]Cc1ccccc1 + [CH2]N", "bond_dissociation_enthalpy_kj_per_mol": 342}
{"substituent": "mercapto", "molecule": "CC(CS)Cc1ccccc1", "product": "C[CH]Cc1ccccc1 + [CH2]S", "bond_dissociation_enthalpy_kj_per_mol": 349}
{"substituent": "cyano", "molecule": "CC(CC#N)Cc1ccccc1", "product": "C[CH]Cc1ccccc1 + [CH2]C#N", "bond_dissociation_enthalpy_kj_per_mol": 353}
{"substituent": "methoxycarbonyl", "molecule": "COC(=O)CC(C)Cc1ccccc1", "product": "[CH2]C(=O)OC + C[CH]Cc1ccccc1", "bond_dissociation_enthalpy_kj_per_mol": 359}
{"substituent": "hydroxy", "molecule": "CC(CO)Cc1ccccc1", "product": "C[CH]Cc1ccccc1 + [CH2]O", "bond_dissociation_enthalpy_kj_per_mol": 361}
{"substituent": "methoxy", "molecule": "COCC(C)Cc1ccccc1", "product": "[CH2]OC + C[CH]Cc1ccccc1", "bond_dissociation_enthalpy_kj_per_mol": 363}
{"substituent": "isopropyl", "molecule": "CC(C)CC(C)Cc1ccccc1", "product": "[CH2]C(C)C + C[CH]Cc1ccccc1", "bond_dissociation_enthalpy_kj_per_mol": 369}
{"substituent": "hydroxymethyl", "molecule": "CC(CCO)Cc1ccccc1", "product": "C[CH]Cc1ccccc1 + [CH2]CO", "bond_dissociation_enthalpy_kj_per_mol": 369}
{"substituent": "chloro", "molecule": "CC(CCl)Cc1ccccc1", "product": "C[CH]Cc1ccccc1 + [CH2]Cl", "bond_dissociation_enthalpy_kj_per_mol": 373}
{"substituent": "acetoxy", "molecule": "CC(=O)OCC(C)Cc1ccccc1", "product": "[CH2]OC(C)=O + C[CH]Cc1ccccc1", "bond_dissociation_enthalpy_kj_per_mol": 373}
{"substituent": "fluoro", "molecule": "CC(CF)Cc1ccccc1", "product": "C[CH]Cc1ccccc1 + [CH2]F", "bond_dissociation_enthalpy_kj_per_mol": 384}

{"substituent": "methylthio", "molecule": "CSCC(C)(C)C(F)(F)F", "product": "CSC[C](C)C(F)(F)F + [CH3]", "bond_dissociation_enthalpy_kj_per_mol": 364}
{"substituent": "dimethylamino", "molecule": "CN(C)CC(C)(C)C(F)(F)F", "product": "C[C](CN(C)C)C(F)(F)F + [CH3]", "bond_dissociation_enthalpy_kj_per_mol": 365}
{"substituent": "mercapto", "molecule": "CC(C)(CS)C(F)(F)F", "product": "[CH3] + C[C](CS)C(F)(F)F", "bond_dissociation_enthalpy_kj_per_mol": 368}
{"substituent": "carbamoyl", "molecule": "CC(C)(CC(N)=O)C(F)(F)F", "product": "[CH3] + C[C](CC(N)=O)C(F)(F)F", "bond_dissociation_enthalpy_kj_per_mol": 369}
{"substituent": "acetyl", "molecule": "CC(=O)CC(C)(C)C(F)(F)F", "product": "C[C](CC(C)=O)C(F)(F)F + [CH3]", "bond_dissociation_enthalpy_kj_per_mol": 370}
{"substituent": "methyl", "molecule": "CCC(C)(C)C(F)(F)F", "product": "CC[C](C)C(F)(F)F + [CH3]", "bond_dissociation_enthalpy_kj_per_mol": 370}
{"substituent": "chloro", "molecule": "CC(C)(CCl)C(F)(F)F", "product": "[CH3] + C[C](CCl)C(F)(F)F", "bond_dissociation_enthalpy_kj_per_mol": 372}
{"substituent": "nitro", "molecule": "CC(C)(C[N+](=O)[O-])C(F)(F)F", "product": "[CH3] + C[C](C[N+](=O)[O-])C(F)(F)F", "bond_dissociation_enthalpy_kj_per_mol": 373}
{"substituent": "formyl", "molecule": "CC(C)(CC=O)C(F)(F)F", "product": "[CH3] + C[C](CC=O)C(F)(F)F", "bond_dissociation_enthalpy_kj_per_mol": 373}
{"substituent": "H", "molecule": "CC(C)(C)C(F)(F)F", "product": "[CH3] + C[C](C)C(F)(F)F", "bond_dissociation_enthalpy_kj_per_mol": 374}
{"substituent": "methoxycarbonyl", "molecule": "COC(=O)CC(C)(C)C(F)(F)F", "product": "COC(=O)C[C](C)C(F)(F)F + [CH3]", "bond_dissociation_enthalpy_kj_per_mol": 375}
{"substituent": "hydroxy", "molecule": "CC(C)(CO)C(F)(F)F", "product": "[CH3] + C[C](CO)C(F)(F)F", "bond_dissociation_enthalpy_kj_per_mol": 377}